## Calculated geometry (gas phase, Å, at the energy minimum)

29
C14H14O
H -0.6825 -0.4948 1.9961
C -0.3114 -2.8645 0.8358
C -0.5782 4.8649 -1.2744
H -0.6544 -4.9232 0.3425
C 1.9550 -2.1028 0.6560
C -0.8585 2.8010 -0.4609
H -1.6430 0.3822 -1.5291
H -2.2683 -0.3195 0.0386
C 1.4145 -4.3916 0.1316
C -1.5430 0.3099 -0.4571
C -0.1659 0.3849 0.1241
C -0.9918 4.1106 -0.1274
C 0.1875 -0.4430 1.3369
H -1.5158 1.7163 1.2592
H 0.6338 0.5220 -0.5926
C -1.1009 1.5584 0.2732
H 1.7213 -5.3786 -0.1839
O -0.3908 2.6891 -1.7362
H -1.3511 -2.6715 1.0679
H -0.5484 5.9344 -1.3804
C -0.2264 3.9567 -2.2129
H 0.9860 0.0505 1.8947
C 0.0804 -4.1349 0.4278
C 0.6196 -1.8329 0.9536
C 2.3522 -3.3713 0.2481
H 0.1400 4.0341 -3.2191
H 2.6898 -1.3126 0.7476
H -1.3422 4.4895 0.8162
H 3.3922 -3.5634 0.0241

Structure: c1ccc(C[C@H]2C[C@@H]2c2ccco2)cc1

31
C11H17NOSi
H 1.3615 -2.5090 0.3002
H 2.8913 0.8920 2.3778
H 2.7907 -1.0889 -2.0697
H 0.1556 0.8714 0.6757
H -3.0379 -2.3124 -0.9015
C -2.3155 0.9166 -0.2195
C -3.1214 -1.3362 -0.4448
C -4.1134 -1.0910 0.4932
C 1.9636 -1.9217 0.9944
N 0.6398 1.0837 -1.3099
H -4.8103 -1.8692 0.7674
C -2.2132 -0.3420 -0.8054
H -1.4321 -0.5636 -1.5170
C -4.1979 0.1695 1.0806
H -4.9641 0.3757 1.8145
C 0.8802 0.6692 -0.1244
H 4.3198 -1.0795 -1.1822
H 3.7616 1.6597 1.0492
H 1.3773 -1.7740 1.9024
C 3.3921 -0.5313 -1.3519
H -1.0752 1.3511 -2.4209
H 3.6374 0.4291 -1.8045
O -1.4851 1.9664 -0.4972
C -3.3066 1.1703 0.7280
C 3.4614 0.6989 1.4681
H -0.2917 2.8319 -1.8483
H 2.8429 -2.5115 1.2580
H 4.3660 0.1585 1.7515
Si 2.4610 -0.2883 0.2383
H -3.3610 2.1553 1.1684
C -0.5770 1.8195 -1.5704

Structure: C[Si](C)(C)/C=N/COc1ccccc1

31
C11H17NOSi
H 1.8336 -0.3801 2.4344
H 2.3413 1.1177 -0.8865
H 0.1130 -2.4825 0.1443
H -1.9086 0.9793 2.9293
H -2.2332 0.9844 1.1881
H 1.6104 -0.1750 -4.9079
C -0.7772 -1.8689 0.2899
C 1.6458 0.8904 -1.6814
H -0.9372 -1.2894 -0.6167
H 0.3767 -2.5917 3.2157
C -0.1363 0.2291 -3.7202
H 3.1819 0.4133 -3.0898
C 1.2351 0.1463 -3.9474
H -1.6254 -2.5440 0.4205
C -0.6194 0.6439 -2.4885
C 1.0663 0.1316 1.8438
C 2.1154 0.4797 -2.9274
H -0.1175 2.6074 1.2819
H -2.9534 -0.2484 2.2275
N 1.4608 1.2658 1.4014
C -2.0556 0.3475 2.0518
C 0.5497 2.0680 0.6100
H -1.6801 0.7255 -2.2974
Si -0.6012 -0.7953 1.8030
H 1.1386 2.7846 0.0388
C -0.4682 -1.9066 3.3029
H -1.3709 -2.5080 3.4210
O -0.2911 1.3507 -0.2799
H -0.8329 -0.0229 -4.5073
H -0.3336 -1.3265 4.2171
C 0.2731 0.9742 -1.4709

Structure: C[Si](C)(C)/C=N\COc1ccccc1

28
C8H18N2
H 0.4329 2.0932 -0.2298
H -0.9752 0.5271 1.3250
H 1.2421 -1.4626 1.0279
H 2.5198 2.8133 -3.0268
C 0.6913 1.1790 -0.7725
H 2.2799 -0.2666 -0.6553
H 1.1596 -0.0599 2.0843
H 1.3700 0.6537 -2.7249
H -1.8142 -2.8193 2.4137
H -3.1745 -2.2976 0.6345
H 0.3189 2.0683 -2.6870
C 1.1382 1.5707 -2.1656
C -0.5242 -0.2663 0.7001
H -2.6740 -1.1737 -0.6277
N 2.2589 2.5085 -2.0989
C 0.9672 -0.4090 1.0712
C -1.2564 -1.8926 2.2896
H -1.4294 0.7153 -1.0492
N -1.2640 -1.5080 0.8878
H 3.0720 2.0483 -1.7100
C 1.7511 0.4082 0.0238
H -0.3211 -0.6202 -1.4086
C -0.5023 0.2312 -0.7442
C -2.6397 -1.3692 0.4410
H -1.7161 -1.1234 2.9315
H -0.2380 -2.0589 2.6317
H -3.1664 -0.5533 0.9625
H 2.4937 1.0638 0.4759

Structure: CN(C)[C@H]1CC[C@@H](CN)C1

19
C7H9ClO2
O 0.4525 -0.6943 1.0785
C -1.5348 0.4879 0.7521
H -3.4855 1.4156 0.3204
H -1.3313 1.1318 1.6006
C -0.3123 -0.0567 0.0690
C 1.6941 -1.9754 -0.5570
H -2.8269 0.3551 -1.0276
H 1.3218 -1.4754 -1.4368
Cl 2.4315 2.8011 -0.9809
H 2.4038 -2.7760 -0.6875
H -0.0554 1.5141 -1.4685
H 2.1434 1.0800 0.6353
C -2.7827 0.6531 0.0132
H 1.7511 -2.1445 1.5497
C 1.3384 -1.6475 0.6840
C 1.6096 1.5015 -0.2013
C 0.4313 1.0556 -0.6169
O -2.6103 -0.4239 0.9376
H -0.6382 -0.8020 -0.6640

Structure: C=CO[C@H](/C=C/Cl)[C@H]1CO1

19
C7H9ClO2
H 2.2542 -0.6853 -0.0717
H 0.6110 0.7226 0.2141
H -2.3105 0.6397 -0.7029
C -0.2140 0.1743 -0.2455
H 1.3626 -0.5794 -3.0319
H -0.8896 1.9677 1.7362
C 0.0107 -1.4936 1.6359
C -1.4478 1.0264 -0.1714
H -2.6548 2.1790 1.2643
C -0.4397 -1.1417 0.4369
C -1.6485 1.9190 0.9652
C 1.2836 -0.4774 -1.9595
H 3.2221 -1.1003 -1.5919
Cl 0.9975 -0.4727 2.6213
C 2.2992 -0.7659 -1.1462
O -1.2449 2.4269 -0.3109
O 0.0461 -0.0252 -1.6296
H -1.0430 -1.8636 -0.1001
H -0.1942 -2.4506 2.0877

Structure: C=CO[C@H](/C=C\Cl)[C@H]1CO1